Conformers (computed, isolated molecules, atoms numbered as in the SMILES, hydrogens last, ±0.004 eV)

COC(=O)[C@@H]1CCC(=O)[C@H](C(N)=O)C1

| conformer | shape | energy above the lowest (eV) |
| --- | --- | --- |
| 1 | C1-O2-C3-O4 9°; O2-C3-C5-C6 -163°; C8-C10-C11-N12 46°; C10-C11-N12-H24 178°; hydrogen bond N12-H···O9 2.28 Å | 0.000 |
| 2 | C1-O2-C3-O4 2°; O2-C3-C5-C6 -161°; C8-C10-C11-N12 -13°; C10-C11-N12-H24 177°; hydrogen bond N12-H···O9 1.92 Å | 0.032 |
| 3 | C1-O2-C3-O4 -1°; O2-C3-C5-C6 -81°; C8-C10-C11-N12 -14°; C10-C11-N12-H24 12°; hydrogen bond N12-H···O9 1.93 Å | 0.042 |

COC(=O)[C@@H]1CCC(=O)[C@@H](C)C1

| conformer | shape | energy above the lowest (eV) |
| --- | --- | --- |
| 1 | C1-O2-C3-O4 0°; O2-C3-C5-C6 176° | 0.000 |
| 2 | C1-O2-C3-O4 0°; O2-C3-C5-C6 -52° | 0.004 |
| 3 | C1-O2-C3-O4 1°; O2-C3-C5-C6 -164° | 0.080 |
| 4 | C1-O2-C3-O4 -1°; O2-C3-C5-C6 -73° | 0.085 |

COC(=O)[C@@H]1CCC(=O)[C@H](C)C1

| conformer | shape | energy above the lowest (eV) |
| --- | --- | --- |
| 1 | C1-O2-C3-O4 1°; O2-C3-C5-C6 -163° | 0.000 |
| 2 | C1-O2-C3-O4 -1°; O2-C3-C5-C6 -72° | 0.003 |
| 3 | C1-O2-C3-O4 0°; O2-C3-C5-C6 62° | 0.027 |
| 4 | C1-O2-C3-O4 0°; O2-C3-C5-C6 -2° | 0.041 |
| 5 | C1-O2-C3-O4 -1°; O2-C3-C5-C6 -92° | 0.134 |